# Geometry (computed, isolated molecules, Å, at the energy minimum)

52
C17H30N3OP
C 0.73 1.42 2.05
H -1.99 4.73 4.14
H 0.60 0.88 -3.50
H 1.31 -6.30 2.12
H -2.96 1.57 -2.97
H 2.48 -2.31 -1.52
H 2.91 -2.47 0.19
H 1.42 -6.38 0.36
C 0.88 -5.92 1.19
C -0.63 3.74 2.83
H -0.63 -1.04 -4.42
H 0.93 4.00 4.26
H 2.61 -0.86 -0.48
H 0.03 6.36 2.81
C -1.01 0.92 0.29
H -0.68 -4.16 -0.12
H -1.29 -0.06 0.69
H 1.24 0.52 1.75
H -2.03 3.23 1.28
C -1.12 2.94 1.79
H -0.87 -3.02 -3.14
C 0.26 -1.27 -3.83
H -1.47 -1.88 -1.20
O -1.71 0.14 -2.32
H -1.45 1.47 -3.89
H 1.05 -1.56 -4.51
H -1.47 2.20 -2.27
N -0.50 6.06 3.62
C -1.89 1.41 -2.89
C -0.06 -2.37 -2.80
H 0.64 -4.06 1.96
C -0.38 -0.14 -1.83
H 1.63 -0.19 -2.55
C -1.40 4.97 3.25
C -0.45 1.78 1.40
N 1.03 -4.48 1.13
H 0.88 -4.31 -0.93
H 0.37 1.59 -1.07
C 0.63 -0.07 -2.97
H -0.17 -6.25 1.13
P 0.56 -2.07 0.03
C 0.39 -3.91 -0.05
H -1.92 1.38 -0.11
C 0.55 3.37 3.47
C 2.30 -1.91 -0.52
H 0.82 -3.00 -2.66
H -2.11 5.23 2.46
N 0.01 0.70 -0.73
H -1.03 6.85 3.95
H 2.14 1.94 3.58
C -0.44 -1.64 -1.48
C 1.22 2.22 3.08
SMILES: CNC[P@@](C)[C@@H]1CCC[C@@]1(NCc1cccc(CN)c1)OC

52
C17H30N3OP
H 0.78 1.24 3.22
P -1.26 -1.52 -1.40
H 1.29 4.50 -1.61
C -1.22 -0.75 1.46
H 2.35 0.79 0.23
H -0.47 0.37 -0.26
C 1.16 3.78 -0.81
H 0.26 -1.66 3.55
H -4.32 0.24 1.36
C -1.95 -3.10 -0.75
H -3.01 -2.99 -0.55
O -0.30 -1.84 1.55
H 3.62 1.57 -1.57
C -2.67 -1.14 1.82
C 2.95 2.37 -1.89
H -1.84 -3.85 -1.53
H -1.12 -2.74 3.24
C -1.31 -0.29 -0.01
N 1.27 -1.06 -2.29
H -1.44 -3.44 0.15
H -3.00 0.67 -1.02
C 1.96 2.63 -0.79
C 0.77 1.87 1.19
H -0.43 4.86 0.14
H 2.84 -2.46 -2.68
H -2.46 1.46 0.47
H 0.85 -1.09 -3.21
H -2.79 -2.21 1.70
C -3.57 -0.36 0.84
H 3.18 -0.77 -3.08
H 3.56 3.26 -2.05
H -0.79 3.16 1.90
H -1.11 0.17 3.26
C 0.54 0.82 2.25
H 2.88 1.89 -3.88
C 0.19 3.97 0.16
N -0.85 0.36 2.31
H 1.67 1.25 -2.98
H 1.23 -0.02 2.07
N 2.22 2.08 -3.13
C 2.67 -1.42 -2.38
C 0.53 -1.97 -1.42
H -4.12 -1.06 0.20
C -0.01 3.02 1.16
H 0.95 -1.92 -0.42
H 0.52 -3.23 2.76
C -2.63 0.49 -0.01
H 0.61 -3.02 -1.76
H 3.14 -1.29 -1.40
C 1.76 1.69 0.22
H -2.89 -0.89 2.86
C -0.16 -2.38 2.84
SMILES: CNC[P@@](C)[C@H]1CCC[C@@]1(NCc1cccc(CN)c1)OC

52
C17H30N3OP
C 3.01 3.11 -0.87
H 2.09 6.15 1.92
H 3.65 3.07 -1.74
P 0.10 -2.22 -1.51
H -2.63 -0.36 1.35
H -1.88 -3.27 1.50
C 1.80 1.99 0.88
H 2.20 0.11 1.83
C 0.26 -3.65 1.49
C 1.30 5.74 1.29
H -0.70 -3.34 -3.46
C -1.07 -3.37 0.77
H -0.88 -4.38 -2.06
H -3.15 -4.94 -2.88
H -2.98 -3.82 -4.24
C -1.05 -3.35 -2.42
H 0.27 6.40 -0.35
H -1.35 -4.18 0.09
C -0.06 -1.25 1.13
H 0.09 -4.12 2.46
C -3.27 -3.89 -3.19
H 0.71 3.26 2.22
C 2.58 4.35 -0.39
H 0.80 7.60 0.61
H 0.88 -4.33 0.91
H -1.35 -0.40 -2.30
N 1.05 6.70 0.22
N -2.45 -2.97 -2.41
H -4.31 -3.61 -3.10
H 0.33 0.14 -2.04
C 1.75 4.41 0.73
H 0.43 5.56 1.94
H 1.25 -2.06 2.65
O -0.88 -1.01 2.29
C -0.30 -0.67 -2.40
H -2.43 0.01 3.07
H 2.95 0.98 -0.62
C -1.91 -0.06 2.12
H -1.80 -1.51 -0.16
H -2.78 -2.97 -1.46
C 0.96 -2.28 1.63
C 1.34 0.71 1.54
C 2.62 1.94 -0.24
H 2.87 5.27 -0.87
N 0.55 -0.07 0.60
H -0.15 0.53 0.16
H -1.52 0.93 1.86
H 1.84 -2.23 0.99
H 0.79 0.95 2.46
H -0.08 -0.82 -3.46
C 1.37 3.22 1.35
C -0.86 -2.02 0.07
SMILES: CNC[P@@](C)[C@H]1CCC[C@]1(NCc1cccc(CN)c1)OC

33
C8H16N5O2PS
N -1.57 -3.53 -0.71
N -2.13 2.74 -0.56
H 3.18 -1.92 2.90
S -2.08 -2.89 -2.15
C -1.52 1.51 -1.05
H -1.40 3.43 -0.41
H -1.25 -0.38 2.21
C 2.56 0.12 0.15
P -0.45 0.88 0.31
H -3.96 2.59 -1.55
H -2.37 -0.56 0.84
H 3.56 0.30 2.03
H -0.92 1.63 -1.96
C -1.72 0.13 1.37
H 3.51 -0.02 -0.35
H -2.73 3.42 -2.50
C -0.59 -1.57 -0.91
H -3.48 4.23 -1.11
H 2.00 -2.29 1.65
H -2.31 0.79 -1.28
N -1.25 -1.51 -2.04
O 1.97 -1.84 -1.07
N 0.23 -0.54 -0.44
C 1.60 -0.82 -0.52
H 3.64 -2.38 0.19
C 2.92 -1.74 1.86
O 3.99 -2.26 1.08
H 1.83 0.07 2.19
H 2.25 1.15 0.06
C 2.71 -0.25 1.64
H -2.33 0.95 1.76
C -3.12 3.27 -1.49
N -0.77 -2.70 -0.14
SMILES: CNC[P@@](C)N(C(=O)CCCO)c1nnsn1